Calculated positions (Å), relaxed molecules. Atoms in the order of the SMILES, hydrogens last

FC(F)(F)/N=C/C=C/Cl

atom x y z
F1 0.136 -0.873 -2.595
C2 -0.822 -0.066 -2.118
F3 -1.942 -0.351 -2.762
F4 -0.475 1.188 -2.441
N5 -1.012 -0.223 -0.720
C6 0.025 0.004 -0.008
C7 -0.037 -0.118 1.434
C8 1.052 0.126 2.168
Cl9 1.071 0.010 3.873
H10 0.983 0.293 -0.445
H11 -0.977 -0.405 1.881
H12 1.999 0.416 1.735

Double bonds: N5=C6, C7=C8

Angles: F1–C2–F3 108°, F1–C2–F4 107°, F1–C2–N5 112°, F3–C2–F4 108°, F3–C2–N5 110°, F4–C2–N5 112°, C2–N5–C6 115°, N5–C6–C7 120°, C6–C7–C8 120°, C7–C8–Cl9 123°

C=CCC[C@@H](Br)C#N

atom x y z
C1 -0.904 0.352 -2.100
C2 -1.315 0.276 -0.835
C3 -0.863 -0.769 0.137
C4 -0.083 -0.173 1.314
C5 1.184 0.534 0.850
Br6 2.110 1.335 2.366
C7 2.098 -0.373 0.166
N8 2.779 -1.120 -0.396
H9 -1.255 1.131 -2.760
H10 -0.210 -0.374 -2.507
H11 -2.008 1.020 -0.456
H12 -0.248 -1.512 -0.376
H13 -1.728 -1.294 0.545
H14 0.188 -0.953 2.024
H15 -0.694 0.559 1.842
H16 0.952 1.360 0.183

Double bond: C1=C2
Triple bond: C7#N8

Angles: C1–C2–C3 124°, C2–C3–C4 112°, C3–C4–C5 112°, C4–C5–Br6 110°, C4–C5–C7 112°, Br6–C5–C7 109°, C5–C7–N8 177°